**Geometry of Oc1sccc1OC(F)(F)F, C5H3F3O2S (computed, isolated molecules, Å, at the energy minimum)**

Rotational constants (GHz): 2.052, 0.651, 0.551

14
C5H3F3O2S
O 1.0121 -1.9265 1.1299
C 0.6762 -0.6221 1.0993
S 0.6098 0.2746 2.5619
C 0.1738 1.7115 1.7139
C 0.0826 1.5130 0.3718
C 0.3707 0.1644 0.0292
O 0.4425 -0.3290 -1.2735
C -0.7324 -0.7364 -1.8025
F -1.2575 -1.7565 -1.1168
F -0.4987 -1.1396 -3.0354
F -1.6433 0.2302 -1.8317
H 0.9290 -2.2771 0.2370
H 0.0102 2.6206 2.2646
H -0.1750 2.2729 -0.3478